Enthalpies of homolysis (computed, gas phase, 298.15 K, from a machine-learned potential, ±0.5 kcal/mol):

CCCOCC(C)(C)C:

| bond | radicals formed | enthalpy of homolysis (kcal/mol) |
| --- | --- | --- |
| C-C | [CH2]OCCC + C[C](C)C | 84.7 |
| C-O | [CH2]CC + CC(C)(C)C[O] | 85.6 |
| C-C | [CH2]C + [CH2]OCC(C)(C)C | 86.3 |
| C-O | CCC[O] + [CH2]C(C)(C)C | 87.2 |
| C-C | CCCOC[C](C)C + [CH3] | 88.7 |
| C-C | [CH3] + [CH2]COCC(C)(C)C | 90.5 |
| C-H | CC[CH]OCC(C)(C)C + [H] | 95.3 |
| C-H | CCCO[CH]C(C)(C)C + [H] | 95.8 |
| C-H | C[CH]COCC(C)(C)C + [H] | 99.6 |
| C-H | [CH2]CCOCC(C)(C)C + [H] | 101.5 |
| C-H | [CH2]C(C)(C)COCCC + [H] | 102.5 |

O=C1CC(F)CN1S:

| bond | radicals formed | enthalpy of homolysis (kcal/mol) |
| --- | --- | --- |
| N-S | O=C1CC(F)C[N]1 + [SH] | 71.1 |
| S-H | O=C1CC(F)CN1[S] + [H] | 75.0 |
| C-H | O=C1CC(F)[CH]N1S + [H] | 93.4 |
| C-H | O=C1[CH]C(F)CN1S + [H] | 97.9 |
| C-H | O=C1C[C](F)CN1S + [H] | 100.3 |
| C-F | O=C1C[CH]CN1S + [F] | 112.1 |

COCC(=O)SC:

| bond | radicals formed | enthalpy of homolysis (kcal/mol) |
| --- | --- | --- |
| C-S | COC[C]=O + C[S] | 75.1 |
| C-S | COCC(=O)[S] + [CH3] | 77.3 |
| C-C | [CH2]OC + CS[C]=O | 78.0 |
| C-O | C[O] + [CH2]C(=O)SC | 78.9 |
| C-O | [CH3] + CSC(=O)C[O] | 84.0 |
| C-H | CO[CH]C(=O)SC + [H] | 86.1 |
| C-H | [CH2]SC(=O)COC + [H] | 95.7 |
| C-H | [CH2]OCC(=O)SC + [H] | 97.3 |

CC(=O)OCC=NCS:

| bond | radicals formed | enthalpy of homolysis (kcal/mol) |
| --- | --- | --- |
| C-S | [CH2]N=CCOC(C)=O + [SH] | 62.1 |
| C-N | CC(=O)OCC=[N] + [CH2]S | 68.9 |
| C-O | CC([O])=O + [CH2]C=NCS | 75.4 |
| C-H | CC(=O)OCC=N[CH]S + [H] | 82.0 |
| C-H | CC(=O)O[CH]C=NCS + [H] | 86.1 |
| S-H | CC(=O)OCC=NC[S] + [H] | 87.5 |
| C-C | [CH2]OC(C)=O + [CH]=NCS | 88.7 |
| C-C | [CH3] + O=[C]OCC=NCS | 95.2 |
| C-H | CC(=O)OC[C]=NCS + [H] | 97.5 |
| C-H | [CH2]C(=O)OCC=NCS + [H] | 98.9 |
| C-O | C[C]=O + [O]CC=NCS | 99.6 |

NCC1CCCCC1N:

| bond | radicals formed | enthalpy of homolysis (kcal/mol) |
| --- | --- | --- |
| C-C | [CH2]N + NC1[CH]CCCC1 | 82.2 |
| C-N | [NH2] + [CH2]C1CCCCC1N | 85.5 |
| C-N | NCC1[CH]CCCC1 + [NH2] | 86.8 |
| C-H | NCC1CCCC[C]1N + [H] | 89.9 |
| C-H | N[CH]C1CCCCC1N + [H] | 92.7 |
| C-H | NC[C]1CCCCC1N + [H] | 98.1 |
| C-H | NCC1[CH]CCCC1N + [H] | 98.7 |
| C-H | NCC1C[CH]CCC1N + [H] | 99.1 |
| C-H | NCC1CC[CH]CC1N + [H] | 99.2 |
| N-H | [NH]CC1CCCCC1N + [H] | 99.5 |
| C-H | NCC1CCC[CH]C1N + [H] | 99.7 |
| N-H | [NH]C1CCCCC1CN + [H] | 100.0 |

N#CCPCCl:

| bond | radicals formed | enthalpy of homolysis (kcal/mol) |
| --- | --- | --- |
| C-P | [CH2]C#N + [PH]CCl | 66.7 |
| C-P | N#CC[PH] + [CH2]Cl | 71.1 |
| C-Cl | [CH2]PCC#N + [Cl] | 79.3 |
| P-H | N#CC[P]CCl + [H] | 81.3 |
| C-H | N#C[CH]PCCl + [H] | 91.8 |
| C-H | N#CCP[CH]Cl + [H] | 95.0 |
| C-C | [C]#N + [CH2]PCCl | 116.7 |